Conformers (calculated, gas phase, atoms numbered as in the SMILES, hydrogens last, from a machine-learned potential, ±0.1 kcal/mol)

**CSc1noc(C)c1C(F)(F)O[C@H]1OC[C@H]2CCNC[C@H]21**

conformer	shape	energy above the lowest (kcal/mol)
1	C1-S2-C3-N4 -5°; C6-C8-C9-F10 -131°; C8-C9-O12-C13 -176°; C9-O12-C13-O14 92°; C15 on C16 equatorial; C13 on C21 axial	0.00
2	C1-S2-C3-N4 3°; C6-C8-C9-F10 -114°; C8-C9-O12-C13 -179°; C9-O12-C13-O14 91°; C15 on C16 axial; C13 on C21 equatorial	3.41
3	C1-S2-C3-N4 3°; C6-C8-C9-F10 -105°; C8-C9-O12-C13 178°; C9-O12-C13-O14 144°; C15 on C16 axial; C13 on C21 equatorial	3.76
4	C1-S2-C3-N4 1°; C6-C8-C9-F10 127°; C8-C9-O12-C13 -175°; C9-O12-C13-O14 101°	5.15
5	C1-S2-C3-N4 3°; C6-C8-C9-F10 131°; C8-C9-O12-C13 -176°; C9-O12-C13-O14 100°	5.26

**CSc1noc(C)c1C(F)(F)O[C@H]1OC[C@@H]2CCNC[C@H]21**

conformer	shape	energy above the lowest (kcal/mol)
1	C1-S2-C3-N4 3°; C6-C8-C9-F10 4°; C8-C9-O12-C13 -68°; C9-O12-C13-O14 71°; C15 on C16 equatorial; C13 on C21 equatorial	0.00
2	C1-S2-C3-N4 4°; C6-C8-C9-F10 -103°; C8-C9-O12-C13 -173°; C9-O12-C13-O14 104°; C15 on C16 equatorial; C13 on C21 equatorial	0.86
3	C1-S2-C3-N4 138°; C6-C8-C9-F10 -106°; C8-C9-O12-C13 -74°; C9-O12-C13-O14 67°; C15 on C16 equatorial; C13 on C21 equatorial	2.06
4	C1-S2-C3-N4 -3°; C6-C8-C9-F10 -47°; C8-C9-O12-C13 63°; C9-O12-C13-O14 113°; C15 on C16 equatorial; C13 on C21 equatorial	2.08
5	C1-S2-C3-N4 -123°; C6-C8-C9-F10 -25°; C8-C9-O12-C13 -56°; C9-O12-C13-O14 85°; C15 on C16 equatorial; C13 on C21 equatorial	4.11